# Computed bond strengths (gas phase, 298.15 K, some bonds left out, ±2 kJ/mol)

## O=CC1CCC(Br)C1

bond,radicals formed,bond dissociation enthalpy (kJ/mol)
C-C,[CH]=O + BrC1C[CH]CC1,338
C-Br,O=CC1C[CH]CC1 + [Br],291
C-H,O=[C]C1CCC(Br)C1 + [H],376
C-H,O=C[C]1CCC(Br)C1 + [H],362
C-H,O=CC1[CH]CC(Br)C1 + [H],409
C-H,O=CC1C[CH]C(Br)C1 + [H],397
C-H,O=CC1CC[C](Br)C1 + [H],405
C-H,O=CC1[CH]C(Br)CC1 + [H],395

## NC(=O)CC(=O)Nc1cccc(CO)c1

bond,radicals formed,bond dissociation enthalpy (kJ/mol)
C-N,[NH2] + O=[C]CC(=O)Nc1cccc(CO)c1,426
C-C,N[C]=O + [CH2]C(=O)Nc1cccc(CO)c1,359
C-C,[CH2]C(N)=O + O=[C]Nc1cccc(CO)c1,362
C-N,NC(=O)C[C]=O + [NH]c1cccc(CO)c1,363
C-N,[NH]C(=O)CC(N)=O + OCc1c[c]ccc1,472
C-C,NC(=O)CC(=O)Nc1c[c]ccc1 + [CH2]O,415
C-O,[CH2]c1cccc(NC(=O)CC(N)=O)c1 + [OH],341
N-H,[NH]C(=O)CC(=O)Nc1cccc(CO)c1 + [H],479
C-H,NC(=O)[CH]C(=O)Nc1cccc(CO)c1 + [H],386
N-H,NC(=O)CC(=O)[N]c1cccc(CO)c1 + [H],411
C-H,NC(=O)CC(=O)Nc1[c]ccc(CO)c1 + [H],476
C-H,NC(=O)CC(=O)Nc1c[c]cc(CO)c1 + [H],471
C-H,NC(=O)CC(=O)Nc1cc[c]c(CO)c1 + [H],476
C-H,NC(=O)CC(=O)Nc1cccc([CH]O)c1 + [H],350
O-H,NC(=O)CC(=O)Nc1cccc(C[O])c1 + [H],438
C-H,NC(=O)CC(=O)Nc1[c]c(CO)ccc1 + [H],474

## COC(=O)COC(=O)C(O)O

bond,radicals formed,bond dissociation enthalpy (kJ/mol)
C-O,[CH3] + [O]C(=O)COC(=O)C(O)O,378
C-O,C[O] + O=[C]COC(=O)C(O)O,421
C-C,CO[C]=O + [CH2]OC(=O)C(O)O,381
C-O,COC(=O)C[O] + O=[C]C(O)O,430
C-C,COC(=O)CO[C]=O + O[CH]O,383
C-O,COC(=O)COC(=O)[CH]O + [OH],354
C-H,[CH2]OC(=O)COC(=O)C(O)O + [H],419
C-H,COC(=O)[CH]OC(=O)C(O)O + [H],395
C-H,COC(=O)COC(=O)[C](O)O + [H],346
O-H,COC(=O)COC(=O)C([O])O + [H],448